Bonds broken and formed (computed, isolated molecules, 298.15 K, bond dissociation enthalpies in kcal/mol, ±0.5 kcal/mol):

NC(CC(F)(F)F)CC(F)(F)F + CCl (chloromethane) → C (methane) + NC(CC(F)(F)F)C(Cl)C(F)(F)F
Broken: H-C in NC(CC(F)(F)F)CC(F)(F)F 102.5, C-Cl in CCl (chloromethane) 83.6
Formed: H-C in C (methane) 104.7, C-Cl in NC(CC(F)(F)F)C(Cl)C(F)(F)F 82.2
ΔH = 186.1 - 186.9 = -0.8 kcal/mol

NC(CC1CC1)C[N+](=O)[O-] + [H][H] (hydrogen) → CC(N)CC1CC1 + O=[NH+][O-]
Broken: C-N in NC(CC1CC1)C[N+](=O)[O-] 62.7, H-H in [H][H] (hydrogen) 104.1
Formed: C-H in CC(N)CC1CC1 102.5, N-H in O=[NH+][O-] 70.4
ΔH = 166.8 - 172.9 = -6.1 kcal/mol

NC(CC=O)CC=O + OO (hydrogen peroxide) → NO (hydroxylamine) + O=CCC(O)CC=O
Broken: N-C in NC(CC=O)CC=O 86.9, O-O in OO (hydrogen peroxide) 50.1
Formed: N-O in NO (hydroxylamine) 63.6, C-O in O=CCC(O)CC=O 97.4
ΔH = 137.0 - 161.0 = -24.0 kcal/mol

NC(CCl)CC(F)(F)F + OO (hydrogen peroxide) → OC(F)(F)F + NC(CO)CCl
Broken: C-C in NC(CCl)CC(F)(F)F 100.3, O-O in OO (hydrogen peroxide) 50.1
Formed: C-O in OC(F)(F)F 114.6, C-O in NC(CO)CCl 96.2
ΔH = 150.4 - 210.8 = -60.4 kcal/mol

NC(CCl)CC1CC1 + [H][H] (hydrogen) → CC(N)CC1CC1 + Cl (hydrogen chloride)
Broken: C-Cl in NC(CCl)CC1CC1 86.7, H-H in [H][H] (hydrogen) 104.1
Formed: C-H in CC(N)CC1CC1 102.5, Cl-H in Cl (hydrogen chloride) 103.0
ΔH = 190.8 - 205.5 = -14.7 kcal/mol

NC(CCl)CCl + Cl (hydrogen chloride) → ClCCl (dichloromethane) + NCCCl
Broken: C-C in NC(CCl)CCl 79.6, Cl-H in Cl (hydrogen chloride) 103.0
Formed: C-Cl in ClCCl (dichloromethane) 78.8, C-H in NCCCl 89.6
ΔH = 182.6 - 168.4 = 14.2 kcal/mol

NC(CF)CF + O (water) → NC(CO)CF + F (hydrogen fluoride)
Broken: C-F in NC(CF)CF 112.5, O-H in O (water) 118.6
Formed: C-O in NC(CO)CF 96.1, F-H in F (hydrogen fluoride) 136.3
ΔH = 231.1 - 232.4 = -1.3 kcal/mol